Bond lengths and angles (computed, gas phase, atoms numbered as in the SMILES, hydrogens last)

C[Si](C)(COC[C@@]12CCCC[C@H]1NCC2)c1ccc[nH]1:

bond: length (Å)
C1-Si2: 1.866
Si2-C3: 1.865
Si2-C4: 1.887
C4-O5: 1.430
O5-C6: 1.410
C6-C7: 1.535
C7-C8: 1.524
C8-C9: 1.533
C9-C10: 1.531
C10-C11: 1.533
C11-C12: 1.514
C12-N13: 1.462
N13-C14: 1.488
C14-C15: 1.550
Si2-C16: 1.851
C16:C17: 1.389
C17:C18: 1.416
C18:C19: 1.377
C19:N20: 1.361
C12-C7: 1.531
N20:C16: 1.380
C15-C7: 1.536
C1-H21: 1.092
C1-H22: 1.091
C1-H23: 1.090
C3-H24: 1.091
C3-H25: 1.091
C3-H26: 1.090
C4-H27: 1.097
C4-H28: 1.098
C6-H29: 1.099
C6-H30: 1.096
C8-H31: 1.095
C8-H32: 1.092
C9-H33: 1.091
C9-H34: 1.091
C10-H35: 1.091
C10-H36: 1.095
C11-H37: 1.093
C11-H38: 1.086
C12-H39: 1.105
N13-H40: 1.012
C14-H41: 1.091
C14-H42: 1.089
C15-H43: 1.090
C15-H44: 1.090
C17-H45: 1.078
C18-H46: 1.076
C19-H47: 1.076
N20-H48: 1.014

angle: value (degrees)
C1-Si2-C3: 110.3
C1-Si2-C4: 108.2
C1-Si2-C16: 112.8
C3-Si2-C4: 110.7
C3-Si2-C16: 108.8
C4-Si2-C16: 106.0
Si2-C4-O5: 105.2
C4-O5-C6: 112.6
O5-C6-C7: 113.6
C6-C7-C8: 112.5
C6-C7-C12: 115.0
C6-C7-C15: 104.8
C8-C7-C12: 108.5
C8-C7-C15: 116.9

N#CNC(=O)c1nnccc1O[C@@H]1CCCCc2cnccc21:

bond: length (Å)
N1#C2: 1.158
C2-N3: 1.340
N3-C4: 1.386
C4=O5: 1.205
C4-C6: 1.502
C6:N7: 1.329
N7:N8: 1.324
N8:C9: 1.331
C9:C10: 1.389
C10:C11: 1.388
C11-O12: 1.327
O12-C13: 1.434
C13-C14: 1.529
C14-C15: 1.526
C15-C16: 1.525
C16-C17: 1.532
C17-C18: 1.504
C18:C19: 1.393
C19:N20: 1.334
N20:C21: 1.333
C21:C22: 1.391
C22:C23: 1.390
C11:C6: 1.413
C23-C13: 1.506
C23:C18: 1.398
N3-H24: 1.011
C9-H25: 1.081
C10-H26: 1.078
C13-H27: 1.096
C14-H28: 1.091
C14-H29: 1.091
C15-H30: 1.096
C15-H31: 1.091
C16-H32: 1.092
C16-H33: 1.091
C17-H34: 1.095
C17-H35: 1.090
C19-H36: 1.085
C21-H37: 1.082
C22-H38: 1.080

angle: value (degrees)
N1-C2-N3: 179.1
C2-N3-C4: 121.3
N3-C4-O5: 122.9
N3-C4-C6: 111.9
O5-C4-C6: 125.2
C4-C6-N7: 114.7
C4-C6-C11: 122.7
N7-C6-C11: 122.6
C6-N7-N8: 122.1
N7-N8-C9: 117.4
N8-C9-C10: 124.7
C9-C10-C11: 117.7
C10-C11-O12: 126.1
C10-C11-C6: 115.6

COC(=O)CC(=O)C(=O)Cc1ccc(N)cc1:

bond: length (Å)
C1-O2: 1.434
O2-C3: 1.336
C3=O4: 1.205
C3-C5: 1.507
C5-C6: 1.510
C6=O7: 1.207
C6-C8: 1.537
C8=O9: 1.211
C8-C10: 1.504
C10-C11: 1.512
C11:C12: 1.394
C12:C13: 1.386
C13:C14: 1.396
C14-N15: 1.397
C14:C16: 1.395
C16:C17: 1.388
C17:C11: 1.392
C1-H18: 1.083
C1-H19: 1.087
C1-H20: 1.086
C5-H21: 1.089
C5-H22: 1.088
C10-H23: 1.088
C10-H24: 1.088
C12-H25: 1.083
C13-H26: 1.082
N15-H27: 1.006
N15-H28: 1.006
C16-H29: 1.082
C17-H30: 1.082

angle: value (degrees)
C1-O2-C3: 114.2
O2-C3-O4: 124.4
O2-C3-C5: 111.8
O4-C3-C5: 123.8
C3-C5-C6: 110.2
C5-C6-O7: 123.7
C5-C6-C8: 115.6
O7-C6-C8: 120.6
C6-C8-O9: 118.3
C6-C8-C10: 117.0
O9-C8-C10: 124.7
C8-C10-C11: 108.4
C10-C11-C12: 120.1
C10-C11-C17: 121.4

C=C[C@@H](OC/C=C/[C@H]1CO1)C(C)(C)C:

bond: length (Å)
C1=C2: 1.332
C2-C3: 1.500
C3-O4: 1.423
O4-C5: 1.407
C5-C6: 1.492
C6=C7: 1.332
C7-C8: 1.471
C8-C9: 1.465
C9-O10: 1.426
C3-C11: 1.538
C11-C12: 1.527
C11-C13: 1.528
C11-C14: 1.527
O10-C8: 1.437
C1-H15: 1.083
C1-H16: 1.081
C2-H17: 1.084
C3-H18: 1.100
C5-H19: 1.099
C5-H20: 1.097
C6-H21: 1.085
C7-H22: 1.082
C8-H23: 1.085
C9-H24: 1.083
C9-H25: 1.083
C12-H26: 1.089
C12-H27: 1.091
C12-H28: 1.090
C13-H29: 1.092
C13-H30: 1.088
C13-H31: 1.091
C14-H32: 1.092
C14-H33: 1.089
C14-H34: 1.090

angle: value (degrees)
C1-C2-C3: 123.7
C2-C3-O4: 109.8
C2-C3-C11: 114.5
O4-C3-C11: 107.5
C3-O4-C5: 113.1
O4-C5-C6: 110.0
C5-C6-C7: 124.8
C6-C7-C8: 122.6
C7-C8-C9: 121.2
C7-C8-O10: 116.0
C9-C8-O10: 58.8
C8-C9-O10: 59.6
C9-O10-C8: 61.5
C3-C11-C12: 111.1

O=S(=O)(Nc1ccnnc1)c1ccccc1:

bond: length (Å)
O1=S2: 1.423
S2=O3: 1.423
S2-N4: 1.657
N4-C5: 1.401
C5:C6: 1.381
C6:C7: 1.392
C7:N8: 1.330
N8:N9: 1.333
N9:C10: 1.325
S2-C11: 1.757
C11:C12: 1.392
C12:C13: 1.390
C13:C14: 1.390
C14:C15: 1.392
C15:C16: 1.388
C10:C5: 1.400
C16:C11: 1.393
N4-H17: 1.011
C6-H18: 1.078
C7-H19: 1.081
C10-H20: 1.084
C12-H21: 1.080
C13-H22: 1.080
C14-H23: 1.080
C15-H24: 1.080
C16-H25: 1.080

angle: value (degrees)
O1-S2-O3: 122.6
O1-S2-N4: 107.1
O1-S2-C11: 108.1
O3-S2-N4: 104.0
O3-S2-C11: 108.8
N4-S2-C11: 104.8
S2-N4-C5: 123.7
N4-C5-C6: 124.3
N4-C5-C10: 119.2
C6-C5-C10: 116.5
C5-C6-C7: 116.3
C6-C7-N8: 124.9
C7-N8-N9: 118.4
N8-N9-C10: 119.7

O=C1OC[C@@H](c2ccc(Cl)cc2)[C@@H]1[SiH3]:

bond: length (Å)
O1=C2: 1.196
C2-O3: 1.357
O3-C4: 1.433
C4-C5: 1.532
C5-C6: 1.503
C6:C7: 1.393
C7:C8: 1.391
C8:C9: 1.386
C9-Cl10: 1.729
C9:C11: 1.390
C11:C12: 1.388
C5-C13: 1.536
C13-Si14: 1.882
C13-C2: 1.515
C12:C6: 1.397
C4-H15: 1.086
C4-H16: 1.091
C5-H17: 1.093
C7-H18: 1.082
C8-H19: 1.080
C11-H20: 1.080
C12-H21: 1.083
C13-H22: 1.095
Si14-H23: 1.476
Si14-H24: 1.470
Si14-H25: 1.475

angle: value (degrees)
O1-C2-O3: 122.3
O1-C2-C13: 127.9
O3-C2-C13: 109.9
C2-O3-C4: 110.2
O3-C4-C5: 105.8
C4-C5-C6: 114.0
C4-C5-C13: 101.3
C6-C5-C13: 116.1
C5-C6-C7: 120.4
C5-C6-C12: 121.3
C7-C6-C12: 118.4
C6-C7-C8: 121.3
C7-C8-C9: 119.1
C8-C9-Cl10: 119.6